**Geometry (computed, isolated molecules, Å, at the energy minimum)**

CS[C@H]1C=C1C#N, C5H5NS:

12
C5H5NS
H -1.183 1.136 -2.625
C -0.256 -0.892 0.302
C -1.070 0.901 -1.570
C 0.851 -1.648 0.960
N 1.989 1.776 2.004
H 1.292 -2.613 1.124
C 0.893 -0.360 1.120
S -0.280 -0.718 -1.474
C 1.511 0.795 1.613
H -2.053 0.876 -1.107
H -1.244 -0.912 0.753
H -0.451 1.660 -1.098

Rotational constants (GHz): 3.857, 1.421, 1.108

Cc1cc(C#N)ccc1[C@](C)(O)c1conn1, C12H11N3O2:

28
C12H11N3O2
C -0.008 0.189 0.589
O -0.606 1.682 -3.387
C -0.264 -1.138 0.189
H 0.695 -1.184 -1.765
C -2.853 -2.130 2.695
H -0.495 1.736 1.978
C 0.991 1.082 -0.139
N 1.342 1.950 -2.472
C 0.521 1.346 -1.543
C -0.696 0.720 1.682
H 2.483 -0.440 -0.632
H 1.625 2.905 0.078
H -1.623 0.794 -1.828
H -1.420 -2.893 0.602
H 2.708 0.379 0.924
C -1.887 -1.336 1.991
H -2.151 0.399 3.230
H 3.087 1.210 -0.597
O 1.012 2.335 0.550
H -0.218 -2.627 -1.343
H 1.343 -2.330 -0.598
C -1.208 -1.875 0.901
C -1.627 -0.027 2.387
N 0.727 2.157 -3.546
N -3.634 -2.771 3.261
C -0.682 1.204 -2.146
C 0.430 -1.847 -0.947
C 2.408 0.510 -0.113

Rotational constants (GHz): 1.004, 0.275, 0.260